Reaction enthalpies from bond strengths (computed, gas phase, 298.15 K, bond dissociation enthalpies in kJ/mol, ±2 kJ/mol)

CC(CCBr)C(C)(C)C + C → CCCBr + CCC(C)(C)C; broken C-C in CC(CCBr)C(C)(C)C 350.5, C-H in C 438.0; formed C-C in CCCBr 367.2, C-H in CCC(C)(C)C 414.8; ΔH 788.5 - 782.0 = 6.5 kJ/mol

COP(=O)(OC)OCC(=O)O + ClCl → COP(=O)(OCCl)OCC(=O)O + Cl; broken C-H in COP(=O)(OC)OCC(=O)O 419.7, Cl-Cl in ClCl 242.0; formed C-Cl in COP(=O)(OCCl)OCC(=O)O 346.9, H-Cl in Cl 431.1; ΔH 661.7 - 778.0 = -116.3 kJ/mol